Calculated positions (Å), relaxed molecules. Atoms in the order of the SMILES, hydrogens last

C1: at (-1.815, 1.197, 1.863)
C2: at (-0.566, 1.247, 2.346)
C3: at (-0.224, 2.082, 3.546)
C4: at (0.519, 0.491, 1.722)
C5: at (1.819, 0.522, 2.056)
C6: at (2.663, -0.357, 1.182)
C7: at (1.621, -1.216, 0.450)
C8: at (0.304, -0.435, 0.551)
O9: at (0.071, 0.386, -0.599)
C10: at (-0.414, -0.218, -1.717)
C11: at (-0.687, 0.636, -2.789)
C12: at (-1.190, 0.127, -3.974)
C13: at (-1.430, -1.240, -4.111)
C14: at (-1.156, -2.084, -3.046)
C15: at (-0.645, -1.586, -1.847)
H16: at (-2.063, 0.621, 0.983)
H17: at (-2.613, 1.755, 2.333)
H18: at (-1.111, 2.574, 3.936)
H19: at (0.510, 2.848, 3.291)
H20: at (0.209, 1.468, 4.337)
H21: at (2.233, 1.133, 2.845)
H22: at (3.371, -0.962, 1.751)
H23: at (3.251, 0.249, 0.488)
H24: at (1.506, -2.172, 0.963)
H25: at (1.879, -1.421, -0.587)
H26: at (-0.562, -1.083, 0.697)
H27: at (-0.500, 1.693, -2.663)
H28: at (-1.398, 0.798, -4.794)
H29: at (-1.823, -1.637, -5.035)
H30: at (-1.332, -3.146, -3.137)
H31: at (-0.428, -2.270, -1.041)

SMILES: C=C(C)C1=CCC[C@@H]1Oc1ccccc1


C1: at (-3.305, 0.817, 0.915)
C2: at (-1.977, 0.952, 1.028)
C3: at (-1.054, 0.560, -0.023)
C4: at (0.287, 0.667, 0.004)
C5: at (1.085, 1.221, 1.146)
C6: at (1.104, 0.200, -1.177)
C7: at (1.827, -1.089, -0.818)
C8: at (1.057, -2.366, -1.023)
O9: at (2.948, -1.074, -0.361)
H10: at (-3.971, 1.118, 1.709)
H11: at (-3.749, 0.401, 0.020)
H12: at (-1.570, 1.375, 1.937)
H13: at (-1.513, 0.151, -0.918)
H14: at (0.482, 1.405, 2.030)
H15: at (1.894, 0.539, 1.410)
H16: at (1.554, 2.162, 0.849)
H17: at (0.454, 0.035, -2.036)
H18: at (1.861, 0.943, -1.428)
H19: at (0.067, -2.282, -0.576)
H20: at (0.919, -2.533, -2.092)
H21: at (1.598, -3.202, -0.591)

SMILES: C=C/C=C(\C)CC(C)=O


C1: at (1.084, -2.910, 1.374)
C2: at (0.273, -1.675, 1.766)
C3: at (-0.862, -2.064, 2.713)
C4: at (-0.284, -1.013, 0.543)
C5: at (-0.023, 0.231, 0.111)
C6: at (-0.677, 0.755, -1.113)
C7: at (-0.954, -0.074, -2.204)
C8: at (-1.594, 0.411, -3.338)
C9: at (-1.953, 1.747, -3.373)
F10: at (-2.568, 2.227, -4.468)
C11: at (-1.684, 2.606, -2.324)
C12: at (-1.038, 2.103, -1.202)
C13: at (0.880, 1.159, 0.862)
C14: at (2.341, 0.827, 1.020)
C15: at (1.920, 1.952, 0.120)
H16: at (0.458, -3.617, 0.826)
H17: at (1.927, -2.645, 0.739)
H18: at (1.466, -3.418, 2.260)
H19: at (0.930, -0.975, 2.282)
H20: at (-1.434, -1.190, 3.023)
H21: at (-1.547, -2.758, 2.224)
H22: at (-0.470, -2.553, 3.604)
H23: at (-0.992, -1.615, -0.022)
H24: at (-0.645, -1.109, -2.176)
H25: at (-1.802, -0.222, -4.188)
H26: at (-1.974, 3.644, -2.394)
H27: at (-0.817, 2.767, -0.379)
H28: at (0.428, 1.663, 1.708)
H29: at (2.818, 1.071, 1.958)
H30: at (2.687, -0.082, 0.552)
H31: at (1.988, 1.791, -0.946)
H32: at (2.116, 2.964, 0.443)

SMILES: CC(C)/C=C(/c1ccc(F)cc1)C1CC1